## Conformers of OCCn1cnc2c1CCCC2, calculated (isolated molecules, atoms numbered as in the SMILES, hydrogens last, ±0.4 kJ/mol)

| conformer | shape | ΔE (kJ/mol) |
| --- | --- | --- |
| 1 | H13-O1-C2-C3 63°; O1-C2-C3-N4 -62°; C2-C3-N4-C5 91° | 0.0 |
| 2 | H13-O1-C2-C3 -169°; O1-C2-C3-N4 69°; C2-C3-N4-C5 86° | 6.1 |
| 3 | H13-O1-C2-C3 -162°; O1-C2-C3-N4 69°; C2-C3-N4-C5 -85° | 6.8 |
| 4 | H13-O1-C2-C3 178°; O1-C2-C3-N4 178°; C2-C3-N4-C5 91° | 6.9 |
| 5 | H13-O1-C2-C3 74°; O1-C2-C3-N4 176°; C2-C3-N4-C5 97° | 8.1 |